**Enthalpies of isomers (calculated, gas phase, 298.15 K, from a machine-learned potential, ±0.2 kcal/mol)**

C5H3F6NO3

isomer	relative enthalpy (kcal/mol)
O=C(CC(F)(F)F)O/N=C\OC(F)(F)F	0.0
O=C(CC(F)(F)F)O/N=C/OC(F)(F)F	1.5

C13H26N4OSi

isomer	relative enthalpy (kcal/mol)
CC[C@H]1CC[C@H]([C@@H](O[Si](C)(C)C)n2ncnn2)CC1	0.0
CC[C@H]1CC[C@@H]([C@@H](O[Si](C)(C)C)n2ncnn2)CC1	4.1

C11H13NO

isomer	relative enthalpy (kcal/mol)
C=C(/C=C/c1ccncc1)COC	0.0
C=C(/C=C\c1ccncc1)COC	5.0

C6H5NO3

isomer	relative enthalpy (kcal/mol)
C#C/C=C/C(=O)C[N+](=O)[O-]	0.0
C#C/C=C\C(=O)C[N+](=O)[O-]	0.8